# Computed heats of reaction (gas phase, 298.15 K, from a machine-learned potential, ±0.03 eV)

reaction: type | reaction enthalpy (eV) | ΔG (eV)
CC(=O)NCC(CCO)c1ccccc1 + nitric acid (O[N+](=O)[O-]) -> CC(=O)NCC(CCO)c1ccccc1[N+](=O)[O-] + water (O): nitration of the aromatic ring with nitric acid | -1.124 | -1.099
CC(=O)NCC(CCO)c1ccccc1 + chlorine (ClCl) -> CC(=O)NCC(Cl)(CCO)c1ccccc1 + hydrogen chloride (Cl): chlorination of a saturated carbon | -1.223 | -1.223
CC(=O)NCC(CCO)c1ccccc1 + chlorine (ClCl) -> CC(=O)NCC(CCO)c1ccccc1Cl + hydrogen chloride (Cl): chlorination of the aromatic ring | -1.198 | -1.185
CC(=O)NCC(CCO)c1ccccc1 + chlorine (ClCl) -> CC(=O)NCC(CC(O)Cl)c1ccccc1 + hydrogen chloride (Cl): chlorination of a saturated carbon | -1.374 | -1.410
CC(=O)NCC(CCO)c1ccccc1 + methane (C) -> ethane (CC) + O=CNCC(CCO)c1ccccc1: exchange of groups with methane | 0.496 | 0.427
CC(=O)NCC(CCO)c1ccccc1 -> CC(=O)NCC(CC=O)c1ccccc1 + hydrogen ([H][H]): loss of hydrogen from the alcohol | 0.877 | 0.435
CC(=O)NCC(CCO)c1ccccc1 -> C=CC(CNC(C)=O)c1ccccc1 + water (O): loss of water | 0.521 | -0.045
CC(=O)NCC(CCO)c1ccccc1 + methane (C) -> CCNC(C)=O + OCCCc1ccccc1: exchange of groups with methane | 0.343 | 0.142
CC(=O)NCC(CN)CCBr + methane (C) -> CC(=O)NCC(C)CCBr + methylamine (CN): exchange of groups with methane | 0.308 | 0.183
CC(=O)NCC(CN)CCBr -> C=CC(CN)CNC(C)=O + hydrogen bromide (Br): loss of hydrogen bromide | 0.795 | 0.326
CC(=O)NCC(CN)CCBr + methane (C) -> CC(=O)NCC(C)CN + bromoethane (CCBr): exchange of groups with methane | 0.154 | 0.038
CC(=O)NCC(CN)CCBr + chlorine (ClCl) -> CC(=O)NCC(CN)CC(Cl)Br + hydrogen chloride (Cl): chlorination of a saturated carbon | -1.084 | -1.057
CC(=O)NCC(CN)CCBr + chlorine (ClCl) -> CC(=O)NCC(Cl)(CN)CCBr + hydrogen chloride (Cl): chlorination of a saturated carbon | -1.336 | -1.325
CC(=O)NCC(CN)CCBr + water (O) -> acetic acid (CC(=O)O) + NCC(CN)CCBr: hydrolysis of the C(=O)-N bond | 0.396 | 0.309
CC(=O)NCC(CN)CCBr + hydrogen chloride (Cl) -> CC(=O)NCC(CN)CCCl + hydrogen bromide (Br): exchange of bromine for chlorine | 0.167 | 0.132
CC(=O)NCC(CN)CCBr + ammonia (N) -> CC(=O)NCC(CN)CCN + hydrogen bromide (Br): exchange of bromine for amino | 0.318 | 0.330
CC(=O)NCCC(C)CF + methane (C) -> ethane (CC) + CC(=O)NCCCCF: exchange of groups with methane | 0.175 | 0.127
CC(=O)NCCC(C)CF + methane (C) -> CC(=O)NCCC(C)C + fluoromethane (CF): exchange of groups with methane | 0.292 | 0.234
CC(=O)NCCC(C)CF + water (O) -> acetic acid (CC(=O)O) + CC(CF)CCN: hydrolysis of the C(=O)-N bond | 0.303 | 0.238
CC(=O)NCCC(C)CF + chlorine (ClCl) -> CC(CF)CCNC(=O)CCl + hydrogen chloride (Cl): chlorination of a saturated carbon | -1.178 | -1.119
CC(=O)NCCC(C)CF + chlorine (ClCl) -> CC(=O)NCC(Cl)C(C)CF + hydrogen chloride (Cl): chlorination of a saturated carbon | -1.354 | -1.321